Calculated positions (Å), molecules relaxed and distorted. Atoms in the order of the SMILES, hydrogens last

C=C(C)[C@@H](CCl)OC(C)=O

5.29 eV higher:
21
positions
C -1.13 0.47 1.69
C 0.10 0.16 1.28
C 1.37 0.66 2.10
C 0.75 -0.55 -0.06
C 0.79 -1.86 0.24
Cl 1.51 -3.07 -1.10
O -0.39 -0.47 -1.02
C -0.52 0.67 -1.62
C -1.57 0.69 -2.56
O 0.17 1.60 -1.51
H -1.35 0.86 2.62
H -1.97 -0.09 0.94
H 2.03 0.02 2.36
H 2.06 1.54 1.43
H 1.21 1.11 2.89
H 1.46 0.02 -0.45
H -0.11 -2.23 0.53
H 1.43 -2.08 1.13
H -1.61 -0.17 -3.34
H -1.48 1.53 -3.36
H -2.79 0.91 -2.17

Relaxed:
21
positions
C -1.06 0.38 1.63
C 0.21 0.23 1.26
C 1.37 0.74 2.06
C 0.58 -0.50 -0.01
C 0.75 -1.98 0.27
Cl 1.46 -2.83 -1.12
O -0.45 -0.41 -1.01
C -0.47 0.76 -1.69
C -1.60 0.77 -2.67
O 0.31 1.65 -1.51
H -1.31 0.89 2.55
H -1.87 0.01 1.02
H 2.07 -0.06 2.30
H 1.92 1.48 1.47
H 1.04 1.19 2.98
H 1.50 -0.08 -0.42
H -0.21 -2.43 0.48
H 1.42 -2.12 1.11
H -1.62 -0.15 -3.24
H -1.50 1.63 -3.33
H -2.54 0.84 -2.12

O=C1OC[C@@H](CCO)[C@H]1c1ccc([N+](=O)[O-])cc1

Relaxed:
31
positions
O -0.01 3.69 -0.15
C -0.31 2.70 0.44
O -1.45 2.61 1.17
C -1.54 1.32 1.80
C -0.11 0.79 1.83
C -0.04 -0.72 2.04
C 1.28 -1.16 2.65
O 2.33 -0.73 1.79
C 0.44 1.38 0.51
C 0.15 0.55 -0.72
C -1.05 0.68 -1.43
C -1.31 -0.11 -2.54
C -0.36 -1.03 -2.94
N -0.62 -1.87 -4.11
O 0.26 -2.64 -4.47
O -1.71 -1.75 -4.66
C 0.85 -1.17 -2.27
C 1.09 -0.38 -1.16
H -2.20 0.69 1.21
H -1.97 1.46 2.79
H 0.41 1.29 2.64
H -0.83 -1.02 2.74
H -0.22 -1.25 1.11
H 1.39 -0.71 3.64
H 1.29 -2.25 2.76
H 3.17 -0.98 2.20
H 1.51 1.56 0.57
H -1.78 1.42 -1.13
H -2.23 -0.02 -3.10
H 1.57 -1.90 -2.62
H 2.01 -0.49 -0.61

4.82 eV higher:
31
positions
O -0.03 3.77 -0.14
C -0.40 2.72 0.52
O -1.54 2.63 1.21
C -1.57 1.37 1.78
C -0.14 0.87 1.86
C -0.10 -0.65 2.12
C 1.45 -1.22 2.63
O 2.33 -0.81 1.85
C 0.48 1.41 0.52
C 0.27 0.54 -0.73
C -1.06 0.62 -1.41
C -1.19 -0.06 -2.61
C -0.37 -1.08 -2.90
N -0.56 -1.86 -3.98
O 0.25 -2.59 -4.61
O -1.73 -1.82 -4.60
C 0.88 -1.20 -2.23
C 1.11 -0.33 -1.22
H -2.21 0.62 1.13
H -1.98 1.35 2.75
H 0.40 1.25 2.64
H -1.00 -0.98 2.80
H -0.23 -1.25 1.04
H 1.43 -0.82 3.57
H 1.31 -2.27 2.73
H 3.21 -1.01 2.24
H 1.54 1.52 0.58
H -1.73 1.47 -1.11
H -2.25 -0.06 -3.10
H 1.67 -2.00 -2.61
H 2.05 -0.54 -0.58

CC(=O)[C@@H]1CCC[C@@H]1O[N+](=O)[O-]

Relaxed:
23
positions
C 1.16 0.90 -2.35
C 1.12 -0.39 -1.56
O 1.23 -1.47 -2.09
C 0.96 -0.26 -0.06
C 0.76 -1.58 0.70
C -0.31 -1.30 1.78
C -0.44 0.23 1.82
C -0.20 0.65 0.38
O -1.31 0.24 -0.46
N -2.43 1.08 -0.38
O -3.36 0.67 -1.00
O -2.33 2.09 0.28
H 1.81 1.63 -1.86
H 0.16 1.32 -2.40
H 1.52 0.70 -3.36
H 1.87 0.25 0.29
H 0.44 -2.36 0.01
H 1.70 -1.91 1.14
H -0.04 -1.71 2.75
H -1.26 -1.73 1.48
H 0.35 0.67 2.43
H -1.39 0.59 2.20
H -0.02 1.71 0.23

0.31 eV higher:
23
positions
C 1.16 0.90 -2.35
C 1.12 -0.39 -1.56
O 1.23 -1.47 -2.09
C 0.96 -0.26 -0.06
C 0.76 -1.58 0.70
C -0.35 -1.26 1.68
C -0.44 0.23 1.82
C -0.20 0.65 0.38
O -1.31 0.24 -0.46
N -2.43 1.08 -0.38
O -3.36 0.67 -1.00
O -2.33 2.09 0.28
H 1.81 1.63 -1.86
H 0.16 1.32 -2.40
H 1.52 0.70 -3.36
H 1.87 0.25 0.29
H 0.44 -2.36 0.01
H 1.70 -1.91 1.14
H -0.04 -1.71 2.75
H -1.26 -1.73 1.48
H 0.35 0.67 2.43
H -1.39 0.59 2.20
H -0.02 1.71 0.23

CC(=O)NCCN=O

Relaxed:
16
positions
C -0.60 2.33 0.81
C -0.78 1.07 0.01
O -1.88 0.62 -0.27
N 0.37 0.45 -0.39
C 0.32 -0.82 -1.07
C 0.04 -1.98 -0.13
N 1.12 -2.30 0.84
O 2.09 -1.59 0.73
H -1.30 3.08 0.45
H -0.84 2.11 1.85
H 0.42 2.72 0.76
H 1.25 0.76 -0.02
H -0.48 -0.78 -1.81
H 1.27 -0.97 -1.58
H -0.85 -1.79 0.48
H -0.14 -2.91 -0.67

0.22 eV higher:
16
positions
C -0.60 2.35 0.81
C -0.77 1.08 0.01
O -1.86 0.63 -0.32
N 0.36 0.44 -0.38
C 0.34 -0.85 -1.06
C 0.05 -1.97 -0.19
N 1.11 -2.32 0.82
O 2.10 -1.62 0.72
H -1.30 3.10 0.49
H -0.85 2.11 1.86
H 0.45 2.72 0.75
H 1.27 0.75 -0.03
H -0.48 -0.77 -1.81
H 1.26 -0.95 -1.58
H -0.86 -1.76 0.49
H -0.12 -2.91 -0.69